# Enthalpies of isomers (computed, isolated molecules, 298.15 K)

## C8H9NO (±0.5 kcal/mol)

isomer: ΔH relative to the lowest isomer listed (kcal/mol)
C#C[C@H](CC=O)CCC#N: 10.1
N#C/C=C/C=C/C=C/CO: 0.0

## C17H27N2P (±0.9 kcal/mol)

CP(C)[C@H]1CC[C@]2(CCc3ccncc3)CCNC[C@H]12: 7.1
CCc1c(/C=N/C2CCCCC2)ccc(P(C)C)c1N: 0.0

## C13H24ClN3O2 (±0.3 kcal/mol)

CNCOC(=O)[C@]12NCCC[C@H](Cl)C[C@H]1CCCN2: 0.0
CNCOC(=O)[C@]12NCCC[C@@H](Cl)C[C@@H]1CCCN2: 2.3
CNCOC(=O)[C@]12NCCC[C@@H](Cl)C[C@H]1CCCN2: 1.1
CNCOC(=O)[C@]12NCCC[C@H](Cl)C[C@@H]1CCCN2: 3.3

## C3H8FNSi (±0.16 kcal/mol)

FC[C@H]1N[C@@H]1[SiH3]: 0.0
FC[C@H]1N[C@H]1[SiH3]: 1.3

## C12H8N4 (±0.7 kcal/mol)

C=Cc1c2ccncc2cc2nnncc12: 20.6
C=Cc1cccc2ncc3nncnc3c12: 0.0

## C10H15F3N2O4 (±0.8 kcal/mol)

CO/C(=N/O)[C@]1(C(F)(F)F)C[C@H](O)C[C@@H]1CNC=O: 36.4
O=C(N[C@]1(OC(F)(F)F)CCCO1)[C@H]1CNCOC1: 0.0

## C8H10O2S (±0.2 kcal/mol)

C=C[C@H](C=O)S/C=C\[C@H]1CO1: 0.7
C=C[C@H](C=O)S/C=C\[C@@H]1CO1: 0.0
C=C[C@H](C=O)S/C=C/[C@@H]1CO1: 0.6
C=C[C@H](C=O)S/C=C/[C@H]1CO1: 1.0

## C9H10BrFO2 (±0.2 kcal/mol)

O[C@@H](Br)[C@H](O)Cc1ccc(F)cc1: 0.0
O[C@H](Br)[C@H](O)Cc1ccc(F)cc1: 0.1